Electron affinities of radicals, calculated (gas phase, 298.15 K, ±1.8 kJ/mol)

radical	anion	electron affinity (kJ/mol)
[CH2]S(=O)C=CP	[CH2-]S(=O)C=CP	200.4